Bond dissociation enthalpies (calculated, gas phase, 298.15 K, ±1.7 kJ/mol)

CC(F)F

| bond | radicals formed | bond dissociation enthalpy (kJ/mol) |
| --- | --- | --- |
| C-F | C[CH]F + [F] | 508.5 |
| C-H | [CH2]C(F)F + [H] | 439.0 |
| C-H | C[C](F)F + [H] | 422.6 |
| C-C | [CH3] + F[CH]F | 406.2 |

CC(F)P(C)C

| bond | radicals formed | bond dissociation enthalpy (kJ/mol) |
| --- | --- | --- |
| C-F | C[CH]P(C)C + [F] | 453.2 |
| C-H | [CH2]C(F)P(C)C + [H] | 424.2 |
| C-H | [CH2]P(C)C(C)F + [H] | 412.3 |
| C-H | C[C](F)P(C)C + [H] | 398.8 |
| C-C | [CH3] + CP(C)[CH]F | 371.0 |
| C-P | C[P]C(C)F + [CH3] | 316.4 |
| C-P | C[CH]F + C[P]C | 297.1 |